Conformers, computed (gas phase, atoms numbered as in the SMILES, hydrogens last, ±0.004 eV)

CC(=O)C[C@@](C)(CF)[C@@H]1CCO[C@@]2([N+](=O)[O-])CN[C@@H](C(C)=O)[C@@H]2C1:

conformer: shape, relative energy (eV)
- 1: C1-C2-C4-C5 -160°; C2-C4-C5-C6 -70°; C4-C5-C7-F8 53°; C4-C5-C9-C10 174°; O12-C13-N14-O15 2°, 0.000
- 2: C1-C2-C4-C5 111°; C2-C4-C5-C6 177°; C4-C5-C7-F8 70°; C4-C5-C9-C10 -175°; O12-C13-N14-O15 157°, 0.016
- 3: C1-C2-C4-C5 110°; C2-C4-C5-C6 179°; C4-C5-C7-F8 71°; C4-C5-C9-C10 -172°; O12-C13-N14-O15 161°, 0.026
- 4: C1-C2-C4-C5 141°; C2-C4-C5-C6 53°; C4-C5-C7-F8 46°; C4-C5-C9-C10 56°; O12-C13-N14-O15 -2°, 0.046
- 5: C1-C2-C4-C5 -163°; C2-C4-C5-C6 -68°; C4-C5-C7-F8 40°; C4-C5-C9-C10 54°; O12-C13-N14-O15 -151°; hydrogen bond N18-H···O22 2.18 Å, 0.121

CC(=O)C[C@@](C)(CF)[C@@H]1CCO[C@@]2([N+](=O)[O-])CN[C@H](C(C)=O)[C@H]2C1:

- 1: C1-C2-C4-C5 -172°; C2-C4-C5-C6 -63°; C4-C5-C7-F8 45°; C4-C5-C9-C10 73°; O12-C13-N14-O15 -173°, 0.000
- 2: C1-C2-C4-C5 -173°; C2-C4-C5-C6 65°; C4-C5-C7-F8 -55°; C4-C5-C9-C10 -43°; O12-C13-N14-O15 9°, 0.016
- 3: C1-C2-C4-C5 168°; C2-C4-C5-C6 -53°; C4-C5-C7-F8 60°; C4-C5-C9-C10 -43°; O12-C13-N14-O15 -167°, 0.091
- 4: C1-C2-C4-C5 -128°; C2-C4-C5-C6 -178°; C4-C5-C7-F8 -178°; C4-C5-C9-C10 64°; O12-C13-N14-O15 -3°, 0.118
- 5: C1-C2-C4-C5 180°; C2-C4-C5-C6 -55°; C4-C5-C7-F8 65°; C4-C5-C9-C10 -161°; O12-C13-N14-O15 166°, 0.183

CC(=O)C[C@@](C)(CF)[C@@H]1CCO[C@]2([N+](=O)[O-])CN[C@@H](C(C)=O)[C@H]2C1:

- 1: C1-C2-C4-C5 -162°; C2-C4-C5-C6 173°; C4-C5-C7-F8 -58°; C4-C5-C9-C10 169°; O12-C13-N14-O15 168°, 0.000
- 2: C1-C2-C4-C5 -167°; C2-C4-C5-C6 -68°; C4-C5-C7-F8 44°; C4-C5-C9-C10 -69°; O12-C13-N14-O15 169°, 0.057
- 3: C1-C2-C4-C5 -158°; C2-C4-C5-C6 -69°; C4-C5-C7-F8 42°; C4-C5-C9-C10 55°; O12-C13-N14-O15 169°, 0.079
- 4: C1-C2-C4-C5 120°; C2-C4-C5-C6 69°; C4-C5-C7-F8 -60°; C4-C5-C9-C10 69°; O12-C13-N14-O15 -15°, 0.116
- 5: C1-C2-C4-C5 -103°; C2-C4-C5-C6 66°; C4-C5-C7-F8 -59°; C4-C5-C9-C10 -60°; O12-C13-N14-O15 151°, 0.125

CC(=O)C[C@@](C)(COC(F)(F)F)c1ccc2ncsc2c1:

- 1: C1-C2-C4-C5 -106°; C2-C4-C5-C6 177°; C4-C5-C7-O8 -176°; C5-C7-O8-C9 -170°; C7-O8-C9-F10 -58°, 0.000
- 2: C1-C2-C4-C5 -166°; C2-C4-C5-C6 -67°; C4-C5-C7-O8 48°; C5-C7-O8-C9 175°; C7-O8-C9-F10 57°, 0.009
- 3: C1-C2-C4-C5 -168°; C2-C4-C5-C6 177°; C4-C5-C7-O8 -58°; C5-C7-O8-C9 168°; C7-O8-C9-F10 -63°, 0.017
- 4: C1-C2-C4-C5 102°; C2-C4-C5-C6 66°; C4-C5-C7-O8 179°; C5-C7-O8-C9 -176°; C7-O8-C9-F10 60°, 0.028
- 5: C1-C2-C4-C5 173°; C2-C4-C5-C6 69°; C4-C5-C7-O8 -59°; C5-C7-O8-C9 -175°; C7-O8-C9-F10 61°, 0.036

CC(=O)C[C@@H](C)[C@@](Cl)(Oc1cnc(NN)cc1O)N(C)C#N:

- 1: C1-C2-C4-C5 170°; C2-C4-C5-C6 148°; C4-C5-C7-Cl8 177°; C5-C7-O9-C10 -147°; C7-O9-C10-C11 84°; hydrogen bond O18-H···N22 2.11 Å, 0.000
- 2: C1-C2-C4-C5 168°; C2-C4-C5-C6 148°; C4-C5-C7-Cl8 174°; C5-C7-O9-C10 179°; C7-O9-C10-C11 7°, 0.003
- 3: C1-C2-C4-C5 -167°; C2-C4-C5-C6 72°; C4-C5-C7-Cl8 -63°; C5-C7-O9-C10 -179°; C7-O9-C10-C11 -83°, 0.039
- 4: C1-C2-C4-C5 171°; C2-C4-C5-C6 149°; C4-C5-C7-Cl8 173°; C5-C7-O9-C10 177°; C7-O9-C10-C11 62°; hydrogen bond O18-H···N22 2.05 Å, 0.061
- 5: C1-C2-C4-C5 -171°; C2-C4-C5-C6 76°; C4-C5-C7-Cl8 -65°; C5-C7-O9-C10 45°; C7-O9-C10-C11 49°, 0.109

CC(=O)C[C@@H](C)[C@](Cl)(Oc1cnc(NN)cc1O)N(C)C#N:

- 1: C1-C2-C4-C5 169°; C2-C4-C5-C6 145°; C4-C5-C7-Cl8 -65°; C5-C7-O9-C10 174°; C7-O9-C10-C11 11°, 0.000
- 2: C1-C2-C4-C5 164°; C2-C4-C5-C6 155°; C4-C5-C7-Cl8 155°; C5-C7-O9-C10 157°; C7-O9-C10-C11 75°; hydrogen bond O18-H···O3 1.99 Å, 0.057
- 3: C1-C2-C4-C5 -174°; C2-C4-C5-C6 76°; C4-C5-C7-Cl8 55°; C5-C7-O9-C10 47°; C7-O9-C10-C11 66°, 0.103
- 4: C1-C2-C4-C5 78°; C2-C4-C5-C6 -75°; C4-C5-C7-Cl8 -75°; C5-C7-O9-C10 -176°; C7-O9-C10-C11 81°, 0.166
- 5: C1-C2-C4-C5 87°; C2-C4-C5-C6 78°; C4-C5-C7-Cl8 67°; C5-C7-O9-C10 162°; C7-O9-C10-C11 31°, 0.204